Relaxed molecules: calculated positions (Å); atoms in the order of the SMILES, hydrogens last

C=C(CO/C=C\O)c1ccc(Cl)cc1

Bonds of each atom but hydrogen, with their lengths:
C1: C2 1.338, H15 1.081, H16 1.080
C2: C1 1.338, C3 1.505, C8 1.478
C3: C2 1.505, O4 1.423, H17 1.089, H18 1.094
O4: C3 1.423, C5 1.378
C5: O4 1.378, C6 1.332, H19 1.081
C6: C5 1.332, O7 1.355, H20 1.078
O7: C6 1.355, H21 0.965
C8: C2 1.478, C9 1.396, C14 1.398
C9: C8 1.396, C10 1.389, H22 1.080
C10: C9 1.389, C11 1.388, H23 1.079
C11: C10 1.388, Cl12 1.730, C13 1.389
Cl12: C11 1.730
C13: C11 1.389, C14 1.389, H24 1.079
C14: C8 1.398, C13 1.389, H25 1.081

Double bonds: C1=C2, C5=C6
Aromatic bonds: C8:C9, C8:C14, C9:C10, C10:C11, C11:C13, C13:C14

Angles: C1–C2–C3 120°, C1–C2–C8 122°, C3–C2–C8 117°, C2–C3–O4 112°, C3–O4–C5 113°, O4–C5–C6 119°, C5–C6–O7 124°, C2–C8–C9 121°, C2–C8–C14 121°, C9–C8–C14 118°, C8–C9–C10 121°, C9–C10–C11 119°, C10–C11–Cl12 120°, C10–C11–C13 121°, Cl12–C11–C13 119°, C11–C13–C14 119°, C8–C14–C13 121°

atom x y z
C1 0.182 2.670 -0.448
C2 0.381 1.511 0.191
C3 0.330 1.454 1.694
O4 -0.447 0.362 2.171
C5 -1.780 0.456 1.834
C6 -2.388 -0.588 1.273
O7 -1.768 -1.745 0.936
C8 0.663 0.248 -0.524
C9 0.072 -0.017 -1.761
C10 0.324 -1.202 -2.440
C11 1.170 -2.142 -1.869
Cl12 1.480 -3.627 -2.700
C13 1.763 -1.914 -0.634
C14 1.500 -0.724 0.033
H15 -0.066 3.568 0.100
H16 0.281 2.752 -1.520
H17 1.323 1.303 2.116
H18 -0.065 2.397 2.083
H19 -2.299 1.371 2.084
H20 -3.446 -0.585 1.065
H21 -0.824 -1.622 1.095
H22 -0.616 0.700 -2.185
H23 -0.145 -1.407 -3.390
H24 2.416 -2.658 -0.204
H25 1.959 -0.557 0.997

C=CO[C@H](C=C)/C=C\Cl

Bonds of each atom but hydrogen, with their lengths:
C1: C2 1.334, H10 1.078, H11 1.078
C2: C1 1.334, O3 1.358, H12 1.079
O3: C2 1.358, C4 1.429
C4: O3 1.429, C5 1.497, C7 1.501, H13 1.092
C5: C4 1.497, C6 1.329, H14 1.083
C6: C5 1.329, H15 1.080, H16 1.083
C7: C4 1.501, C8 1.327, H17 1.083
C8: C7 1.327, Cl9 1.728, H18 1.077
Cl9: C8 1.728

Double bonds: C1=C2, C5=C6, C7=C8

Angles: C1–C2–O3 128°, C2–O3–C4 117°, O3–C4–C5 106°, O3–C4–C7 110°, C5–C4–C7 110°, C4–C5–C6 123°, C4–C7–C8 126°, C7–C8–Cl9 123°

atom x y z
C1 -0.376 -2.156 -1.285
C2 0.159 -1.129 -1.947
O3 0.391 0.131 -1.498
C4 0.020 0.411 -0.147
C5 0.013 1.902 -0.010
C6 -1.015 2.579 0.492
C7 1.020 -0.196 0.794
C8 0.750 -0.843 1.921
Cl9 -0.856 -1.145 2.484
H10 -0.688 -2.113 -0.254
H11 -0.502 -3.087 -1.814
H12 0.470 -1.215 -2.977
H13 -0.980 0.019 0.050
H14 0.918 2.408 -0.324
H15 -0.979 3.653 0.604
H16 -1.920 2.074 0.806
H17 2.062 -0.060 0.532
H18 1.510 -1.236 2.575